## Calculated isomers of C14H11NO2 (isolated molecules, 298.15 K, machine-learned potential, ±0.03 eV)

| isomer | enthalpy above the lowest of these (eV) |
| --- | --- |
| O=C=C(COc1ccccc1)c1ccncc1 | 0.000 |
| CC#C[C@H](O)/C=C/C(=O)c1ccc(C#N)cc1 | 1.227 |